Calculated conformers (isolated molecules, atoms numbered as in the SMILES, hydrogens last, from a machine-learned potential, ±0.1 kcal/mol):

C=C[C@@H](S/C=C\C(=O)OC)C(N)=O:

conformer,shape,energy above the lowest (kcal/mol)
1,C1-C2-C3-S4 2°; C2-C3-S4-C5 -172°; C3-S4-C5-C6 -178°; C5-C6-C7-O8 0°; C6-C7-O9-C10 180°,0.00
2,C1-C2-C3-S4 121°; C2-C3-S4-C5 -58°; C3-S4-C5-C6 -179°; C5-C6-C7-O8 -1°; C6-C7-O9-C10 -180°,0.45
3,C1-C2-C3-S4 11°; C2-C3-S4-C5 68°; C3-S4-C5-C6 -180°; C5-C6-C7-O8 178°; C6-C7-O9-C10 179°,1.38
4,C1-C2-C3-S4 108°; C2-C3-S4-C5 68°; C3-S4-C5-C6 -175°; C5-C6-C7-O8 176°; C6-C7-O9-C10 179°,1.58
5,C1-C2-C3-S4 113°; C2-C3-S4-C5 -65°; C3-S4-C5-C6 -178°; C5-C6-C7-O8 -179°; C6-C7-O9-C10 -179°,2.15

Nc1ccc([C@@H]2CC[C@@H](N)C2=O)cc1:

conformer,shape,energy above the lowest (kcal/mol)
1,H15-N1-C2-C3 156°; C4-C5-C6-C7 174°; C8-C9-N10-H25 152°,0.00
2,H15-N1-C2-C3 156°; C4-C5-C6-C7 62°; C8-C9-N10-H25 57°,0.09
3,H15-N1-C2-C3 -27°; C4-C5-C6-C7 -10°; C8-C9-N10-H25 173°,0.22
4,H15-N1-C2-C3 158°; C4-C5-C6-C7 -63°; C8-C9-N10-H25 57°,0.77
5,H15-N1-C2-C3 -27°; C4-C5-C6-C7 -176°; C8-C9-N10-H25 170°,1.30

CC(=O)C[C@@](N)(C#N)Cc1ccc(F)cc1:

conformer,shape,energy above the lowest (kcal/mol)
1,C1-C2-C4-C5 -169°; C2-C4-C5-N6 -63°; C4-C5-N6-H22 -177°; C4-C5-C9-C10 177°; C5-C9-C10-C11 85°; hydrogen bond N6-H···O3 2.17 Å,0.00
2,C1-C2-C4-C5 -170°; C2-C4-C5-N6 -62°; C4-C5-N6-H22 65°; C4-C5-C9-C10 -56°; C5-C9-C10-C11 100°; hydrogen bond N6-H···O3 2.16 Å,0.58
3,C1-C2-C4-C5 165°; C2-C4-C5-N6 64°; C4-C5-N6-H22 -55°; C4-C5-C9-C10 -44°; C5-C9-C10-C11 103°; hydrogen bond N6-H···O3 2.26 Å,1.48
4,C1-C2-C4-C5 -167°; C2-C4-C5-N6 -64°; C4-C5-N6-H22 60°; C4-C5-C9-C10 49°; C5-C9-C10-C11 74°; hydrogen bond N6-H···O3 2.14 Å,1.65

CC(C)c1cccc(CCc2ccccc2)c1:

conformer,shape,energy above the lowest (kcal/mol)
1,C1-C2-C4-C5 -113°; C7-C8-C9-C10 86°; C8-C9-C10-C11 62°; C9-C10-C11-C12 -97°,0.00
2,C1-C2-C4-C5 -115°; C7-C8-C9-C10 82°; C8-C9-C10-C11 61°; C9-C10-C11-C12 -94°,0.02
3,C1-C2-C4-C5 -67°; C7-C8-C9-C10 85°; C8-C9-C10-C11 61°; C9-C10-C11-C12 81°,0.37
4,C1-C2-C4-C5 -62°; C7-C8-C9-C10 95°; C8-C9-C10-C11 -63°; C9-C10-C11-C12 -84°,0.96
5,C1-C2-C4-C5 127°; C7-C8-C9-C10 97°; C8-C9-C10-C11 -61°; C9-C10-C11-C12 -82°,1.00

CCOCN(CCl)[C@@H](P(C)C)[P@@](CC(C)=O)c1ncon1:

conformer,shape,energy above the lowest (kcal/mol)
1,C1-C2-O3-C4 70°; C2-O3-C4-N5 164°; O3-C4-N5-C6 -71°; C4-N5-C6-Cl7 -88°; C4-N5-C8-P9 -79°,0.00
2,C1-C2-O3-C4 -68°; C2-O3-C4-N5 -164°; O3-C4-N5-C6 68°; C4-N5-C6-Cl7 73°; C4-N5-C8-P9 -28°,1.38
3,C1-C2-O3-C4 -74°; C2-O3-C4-N5 -165°; O3-C4-N5-C6 -107°; C4-N5-C6-Cl7 64°; C4-N5-C8-P9 130°,3.01
4,C1-C2-O3-C4 85°; C2-O3-C4-N5 -165°; O3-C4-N5-C6 73°; C4-N5-C6-Cl7 77°; C4-N5-C8-P9 -32°,3.03
5,C1-C2-O3-C4 -74°; C2-O3-C4-N5 -70°; O3-C4-N5-C6 -55°; C4-N5-C6-Cl7 109°; C4-N5-C8-P9 81°,3.85

CCOCN(CCl)[C@@H](P(C)C)[P@](CC(C)=O)c1ncon1:

conformer,shape,energy above the lowest (kcal/mol)
1,C1-C2-O3-C4 -176°; C2-O3-C4-N5 174°; O3-C4-N5-C6 77°; C4-N5-C6-Cl7 78°; C4-N5-C8-P9 -59°,0.00
2,C1-C2-O3-C4 71°; C2-O3-C4-N5 172°; O3-C4-N5-C6 -83°; C4-N5-C6-Cl7 79°; C4-N5-C8-P9 123°,1.27
3,C1-C2-O3-C4 -72°; C2-O3-C4-N5 -158°; O3-C4-N5-C6 74°; C4-N5-C6-Cl7 73°; C4-N5-C8-P9 -37°,2.05
4,C1-C2-O3-C4 84°; C2-O3-C4-N5 -166°; O3-C4-N5-C6 79°; C4-N5-C6-Cl7 74°; C4-N5-C8-P9 -39°,3.89
5,C1-C2-O3-C4 74°; C2-O3-C4-N5 159°; O3-C4-N5-C6 -62°; C4-N5-C6-Cl7 -75°; C4-N5-C8-P9 158°,6.61